Electron affinities of radicals (calculated, gas phase, 298.15 K, ±0.02 eV)

radical: anion, electron affinity (eV)
[C]#CCSSC: [C-]#CCSSC, 3.336
[C]#CCSSCCC: [C-]#CCSSCCC, 3.381
[C]#CCSSCOC: [C-]#CCSSCOC, 3.429